# Effects of one substituent (computed, gas phase, 298.15 K, ±2 kJ/mol)

## Bond dissociation enthalpy

{"substituent": "dimethylphosphino", "molecule": "CP(C)c1cccc(C=O)c1", "product": "CP(C)c1cc[c]c(C=O)c1 + [H]", "bond_dissociation_enthalpy_kj_per_mol": 474}
{"substituent": "carbamoyl", "molecule": "NC(=O)c1cccc(C=O)c1", "product": "NC(=O)c1cc[c]c(C=O)c1 + [H]", "bond_dissociation_enthalpy_kj_per_mol": 475}
{"substituent": "vinyl", "molecule": "C=Cc1cccc(C=O)c1", "product": "C=Cc1cc[c]c(C=O)c1 + [H]", "bond_dissociation_enthalpy_kj_per_mol": 476}
{"substituent": "4-methylphenyl", "molecule": "Cc1ccc(-c2cccc(C=O)c2)cc1", "product": "Cc1ccc(-c2cc[c]c(C=O)c2)cc1 + [H]", "bond_dissociation_enthalpy_kj_per_mol": 476}
{"substituent": "acetamido", "molecule": "CC(=O)Nc1cccc(C=O)c1", "product": "CC(=O)Nc1cc[c]c(C=O)c1 + [H]", "bond_dissociation_enthalpy_kj_per_mol": 478}
{"substituent": "methoxymethyl", "molecule": "COCc1cccc(C=O)c1", "product": "COCc1cc[c]c(C=O)c1 + [H]", "bond_dissociation_enthalpy_kj_per_mol": 475}
{"substituent": "fluoro", "molecule": "O=Cc1cccc(F)c1", "product": "O=Cc1[c]ccc(F)c1 + [H]", "bond_dissociation_enthalpy_kj_per_mol": 479}
{"substituent": "aminomethyl", "molecule": "NCc1cccc(C=O)c1", "product": "NCc1cc[c]c(C=O)c1 + [H]", "bond_dissociation_enthalpy_kj_per_mol": 475}
{"substituent": "tert-butyl", "molecule": "CC(C)(C)c1cccc(C=O)c1", "product": "CC(C)(C)c1cc[c]c(C=O)c1 + [H]", "bond_dissociation_enthalpy_kj_per_mol": 476}
{"substituent": "benzyl", "molecule": "O=Cc1cccc(Cc2ccccc2)c1", "product": "O=Cc1[c]ccc(Cc2ccccc2)c1 + [H]", "bond_dissociation_enthalpy_kj_per_mol": 475}
{"substituent": "nitro", "molecule": "O=Cc1cccc([N+](=O)[O-])c1", "product": "O=Cc1[c]ccc([N+](=O)[O-])c1 + [H]", "bond_dissociation_enthalpy_kj_per_mol": 479}
{"substituent": "ethyl", "molecule": "CCc1cccc(C=O)c1", "product": "CCc1cc[c]c(C=O)c1 + [H]", "bond_dissociation_enthalpy_kj_per_mol": 475}
{"substituent": "hydroxymethyl", "molecule": "O=Cc1cccc(CO)c1", "product": "O=Cc1[c]ccc(CO)c1 + [H]", "bond_dissociation_enthalpy_kj_per_mol": 475}
{"substituent": "H", "molecule": "O=Cc1ccccc1 (benzaldehyde)", "product": "O=Cc1[c]cccc1 + [H]", "bond_dissociation_enthalpy_kj_per_mol": 474}
{"substituent": "cyano", "molecule": "N#Cc1cccc(C=O)c1", "product": "N#Cc1cc[c]c(C=O)c1 + [H]", "bond_dissociation_enthalpy_kj_per_mol": 477}
{"substituent": "propynyl", "molecule": "CC#Cc1cccc(C=O)c1", "product": "CC#Cc1cc[c]c(C=O)c1 + [H]", "bond_dissociation_enthalpy_kj_per_mol": 476}

{"substituent": "aminomethyl", "molecule": "NCc1ccc2c(Cc3ccccc3)c[nH]c2c1", "product": "NCc1ccc2c(c1)[N]C=C2Cc1ccccc1 + [H]", "bond_dissociation_enthalpy_kj_per_mol": 378}
{"substituent": "fluoro", "molecule": "Fc1ccc2c(Cc3ccccc3)c[nH]c2c1", "product": "Fc1ccc2c(c1)[N]C=C2Cc1ccccc1 + [H]", "bond_dissociation_enthalpy_kj_per_mol": 376}
{"substituent": "hydroxy", "molecule": "Oc1ccc2c(Cc3ccccc3)c[nH]c2c1", "product": "Oc1ccc2c(c1)[N]C=C2Cc1ccccc1 + [H]", "bond_dissociation_enthalpy_kj_per_mol": 370}
{"substituent": "vinyl", "molecule": "C=Cc1ccc2c(Cc3ccccc3)c[nH]c2c1", "product": "C=Cc1ccc2c(c1)[N]C=C2Cc1ccccc1 + [H]", "bond_dissociation_enthalpy_kj_per_mol": 375}
{"substituent": "methyl", "molecule": "Cc1ccc2c(Cc3ccccc3)c[nH]c2c1", "product": "Cc1ccc2c(c1)[N]C=C2Cc1ccccc1 + [H]", "bond_dissociation_enthalpy_kj_per_mol": 375}
{"substituent": "ethyl", "molecule": "CCc1ccc2c(Cc3ccccc3)c[nH]c2c1", "product": "CCc1ccc2c(c1)[N]C=C2Cc1ccccc1 + [H]", "bond_dissociation_enthalpy_kj_per_mol": 375}
{"substituent": "cyano", "molecule": "N#Cc1ccc2c(Cc3ccccc3)c[nH]c2c1", "product": "N#Cc1ccc2c(c1)[N]C=C2Cc1ccccc1 + [H]", "bond_dissociation_enthalpy_kj_per_mol": 384}
{"substituent": "bromo", "molecule": "Brc1ccc2c(Cc3ccccc3)c[nH]c2c1", "product": "Brc1ccc2c(c1)[N]C=C2Cc1ccccc1 + [H]", "bond_dissociation_enthalpy_kj_per_mol": 378}
{"substituent": "hydroxymethyl", "molecule": "OCc1ccc2c(Cc3ccccc3)c[nH]c2c1", "product": "OCc1ccc2c(c1)[N]C=C2Cc1ccccc1 + [H]", "bond_dissociation_enthalpy_kj_per_mol": 378}
{"substituent": "chloro", "molecule": "Clc1ccc2c(Cc3ccccc3)c[nH]c2c1", "product": "Clc1ccc2c(c1)[N]C=C2Cc1ccccc1 + [H]", "bond_dissociation_enthalpy_kj_per_mol": 378}
{"substituent": "methylthio", "molecule": "CSc1ccc2c(Cc3ccccc3)c[nH]c2c1", "product": "CSc1ccc2c(c1)[N]C=C2Cc1ccccc1 + [H]", "bond_dissociation_enthalpy_kj_per_mol": 370}
{"substituent": "mercapto", "molecule": "Sc1ccc2c(Cc3ccccc3)c[nH]c2c1", "product": "Sc1ccc2c(c1)[N]C=C2Cc1ccccc1 + [H]", "bond_dissociation_enthalpy_kj_per_mol": 374}
{"substituent": "H", "molecule": "c1ccc(Cc2c[nH]c3ccccc23)cc1", "product": "C1=C(Cc2ccccc2)c2ccccc2[N]1 + [H]", "bond_dissociation_enthalpy_kj_per_mol": 378}
{"substituent": "ethynyl", "molecule": "C#Cc1ccc2c(Cc3ccccc3)c[nH]c2c1", "product": "C#Cc1ccc2c(c1)[N]C=C2Cc1ccccc1 + [H]", "bond_dissociation_enthalpy_kj_per_mol": 378}
{"substituent": "methoxy", "molecule": "COc1ccc2c(Cc3ccccc3)c[nH]c2c1", "product": "COc1ccc2c(c1)[N]C=C2Cc1ccccc1 + [H]", "bond_dissociation_enthalpy_kj_per_mol": 369}
{"substituent": "formyl", "molecule": "O=Cc1ccc2c(Cc3ccccc3)c[nH]c2c1", "product": "O=Cc1ccc2c(c1)[N]C=C2Cc1ccccc1 + [H]", "bond_dissociation_enthalpy_kj_per_mol": 384}
{"substituent": "amino", "molecule": "Nc1ccc2c(Cc3ccccc3)c[nH]c2c1", "product": "Nc1ccc2c(c1)[N]C=C2Cc1ccccc1 + [H]", "bond_dissociation_enthalpy_kj_per_mol": 362}

## Hydrolysis of the C(=O)-N bond with O

{"substituent": "cyano", "molecule": "N#CCNC(=O)OCCl", "product": "N#CCN + O=C(O)OCCl", "reaction_enthalpy_kj_per_mol": 26}
{"substituent": "methoxycarbonyl", "molecule": "COC(=O)CNC(=O)OCCl", "product": "COC(=O)CN + O=C(O)OCCl", "reaction_enthalpy_kj_per_mol": 38}
{"substituent": "aminomethyl", "molecule": "NCCNC(=O)OCCl", "product": "NCCN + O=C(O)OCCl", "reaction_enthalpy_kj_per_mol": 38}
{"substituent": "tert-butyl", "molecule": "CC(C)(C)CNC(=O)OCCl", "product": "CC(C)(C)CN + O=C(O)OCCl", "reaction_enthalpy_kj_per_mol": 48}
{"substituent": "acetyl", "molecule": "CC(=O)CNC(=O)OCCl", "product": "CC(=O)CN + O=C(O)OCCl", "reaction_enthalpy_kj_per_mol": 34}
{"substituent": "fluoro", "molecule": "O=C(NCF)OCCl", "product": "NCF + O=C(O)OCCl", "reaction_enthalpy_kj_per_mol": 8}
{"substituent": "isopropyl", "molecule": "CC(C)CNC(=O)OCCl", "product": "CC(C)CN + O=C(O)OCCl", "reaction_enthalpy_kj_per_mol": 47}
{"substituent": "methyl", "molecule": "CCNC(=O)OCCl", "product": "CCN + O=C(O)OCCl", "reaction_enthalpy_kj_per_mol": 36}
{"substituent": "hydroxymethyl", "molecule": "O=C(NCCO)OCCl", "product": "NCCO + O=C(O)OCCl", "reaction_enthalpy_kj_per_mol": 28}
{"substituent": "chloro", "molecule": "O=C(NCCl)OCCl", "product": "NCCl + O=C(O)OCCl", "reaction_enthalpy_kj_per_mol": 22}
{"substituent": "formyl", "molecule": "O=CCNC(=O)OCCl", "product": "NCC=O + O=C(O)OCCl", "reaction_enthalpy_kj_per_mol": 32}
{"substituent": "carboxy", "molecule": "O=C(O)CNC(=O)OCCl", "product": "NCC(=O)O + O=C(O)OCCl", "reaction_enthalpy_kj_per_mol": 34}
{"substituent": "vinyl", "molecule": "C=CCNC(=O)OCCl", "product": "C=CCN + O=C(O)OCCl", "reaction_enthalpy_kj_per_mol": 35}
{"substituent": "amino", "molecule": "NCNC(=O)OCCl", "product": "NCN + O=C(O)OCCl", "reaction_enthalpy_kj_per_mol": 44}
{"substituent": "methylsulfonyl", "molecule": "CS(=O)(=O)CNC(=O)OCCl", "product": "CS(=O)(=O)CN + O=C(O)OCCl", "reaction_enthalpy_kj_per_mol": 33}
{"substituent": "bromo", "molecule": "O=C(NCBr)OCCl", "product": "NCBr + O=C(O)OCCl", "reaction_enthalpy_kj_per_mol": 16}
{"substituent": "ethynyl", "molecule": "C#CCNC(=O)OCCl", "product": "C#CCN + O=C(O)OCCl", "reaction_enthalpy_kj_per_mol": 32}
{"substituent": "methylthio", "molecule": "CSCNC(=O)OCCl", "product": "CSCN + O=C(O)OCCl", "reaction_enthalpy_kj_per_mol": 40}
{"substituent": "trifluoromethyl", "molecule": "O=C(NCC(F)(F)F)OCCl", "product": "NCC(F)(F)F + O=C(O)OCCl", "reaction_enthalpy_kj_per_mol": 27}
{"substituent": "nitro", "molecule": "O=C(NC[N+](=O)[O-])OCCl", "product": "NC[N+](=O)[O-] + O=C(O)OCCl", "reaction_enthalpy_kj_per_mol": 23}